Computed conformers of C[Si](C)(C)[C@@H]1C(=O)NC(=O)[C@@H]1Oc1ccccc1 (gas phase, atoms numbered as in the SMILES, hydrogens last, ±0.004 eV):

| conformer | shape | ΔE (eV) |
| --- | --- | --- |
| 1 | C1-Si2-C5-C6 50°; C9-C11-O12-C13 93°; C11-O12-C13-C14 160° | 0.000 |
| 2 | C1-Si2-C5-C6 -58°; C9-C11-O12-C13 152°; C11-O12-C13-C14 -167° | 0.000 |
| 3 | C1-Si2-C5-C6 64°; C9-C11-O12-C13 92°; C11-O12-C13-C14 -19° | 0.003 |